Bond lengths and angles (calculated, isolated molecules, atoms numbered as in the SMILES, hydrogens last):

Cc1nc(C(N)=O)c(N)n1/C(Cl)=C(\N)CCO:

| bond | length (Å) |
| --- | --- |
| C1-C2 | 1.484 |
| C2:N3 | 1.301 |
| N3:C4 | 1.392 |
| C4-C5 | 1.456 |
| C5-N6 | 1.353 |
| C5=O7 | 1.231 |
| C4:C8 | 1.369 |
| C8-N9 | 1.374 |
| C8:N10 | 1.378 |
| N10-C11 | 1.402 |
| C11-Cl12 | 1.742 |
| C11=C13 | 1.346 |
| C13-N14 | 1.384 |
| C13-C15 | 1.498 |
| C15-C16 | 1.519 |
| C16-O17 | 1.425 |
| N10:C2 | 1.392 |

| angle | value (degrees) |
| --- | --- |
| C1-C2-N3 | 127.4 |
| C1-C2-N10 | 121.5 |
| N3-C2-N10 | 111.1 |
| C2-N3-C4 | 106.0 |
| N3-C4-C5 | 124.8 |
| N3-C4-C8 | 110.4 |
| C5-C4-C8 | 124.8 |
| C4-C5-N6 | 115.0 |
| C4-C5-O7 | 121.6 |
| N6-C5-O7 | 123.4 |
| C4-C8-N9 | 131.6 |
| C4-C8-N10 | 105.5 |
| N9-C8-N10 | 122.8 |
| C8-N10-C11 | 126.0 |

NC(=O)[C@@]1(CCO)SC[C@@H](Cl)C[C@H]1Nc1c[nH]c(CO)c1:

| bond | length (Å) |
| --- | --- |
| N1-C2 | 1.350 |
| C2=O3 | 1.221 |
| C2-C4 | 1.537 |
| C4-C5 | 1.544 |
| C5-C6 | 1.518 |
| C6-O7 | 1.425 |
| C4-S8 | 1.828 |
| S8-C9 | 1.806 |
| C9-C10 | 1.513 |
| C10-Cl11 | 1.800 |
| C10-C12 | 1.515 |
| C12-C13 | 1.536 |
| C13-N14 | 1.459 |
| N14-C15 | 1.407 |
| C15:C16 | 1.376 |
| C16:N17 | 1.376 |
| N17:C18 | 1.363 |
| C18-C19 | 1.488 |
| C19-O20 | 1.425 |
| C18:C21 | 1.377 |
| C13-C4 | 1.542 |
| C21:C15 | 1.425 |

| angle | value (degrees) |
| --- | --- |
| N1-C2-O3 | 122.2 |
| N1-C2-C4 | 116.0 |
| O3-C2-C4 | 121.6 |
| C2-C4-C5 | 109.5 |
| C2-C4-S8 | 111.3 |
| C2-C4-C13 | 111.8 |
| C5-C4-S8 | 103.8 |
| C5-C4-C13 | 112.4 |
| S8-C4-C13 | 107.8 |
| C4-C5-C6 | 116.7 |
| C5-C6-O7 | 105.4 |
| C4-S8-C9 | 99.7 |
| S8-C9-C10 | 110.1 |
| C9-C10-Cl11 | 108.4 |